**Bond strengths (computed, gas phase, 298.15 K, ±2 kJ/mol)**

O=C(O)C1CC(c2ccccc2)C(=O)O1

bond  radicals formed                                      bond dissociation enthalpy (kJ/mol)
C-H   O=C1OC(C(=O)O)C[C]1c1ccccc1 + hydrogen atom, [H]     342.0
C-C   O=[C]O + O=C1O[CH]CC1c1ccccc1                        367.0
C-H   O=C(O)[C]1CC(c2ccccc2)C(=O)O1 + hydrogen atom, [H]   371.2
C-C   O=C1[CH]CC(C(=O)O)O1 + phenyl radical, [c]1ccccc1    406.1
C-H   O=C(O)C1[CH]C(c2ccccc2)C(=O)O1 + hydrogen atom, [H]  418.4
C-O   O=[C]C1CC(c2ccccc2)C(=O)O1 + hydroxyl radical, [OH]  457.8
O-H   [O]C(=O)C1CC(c2ccccc2)C(=O)O1 + hydrogen atom, [H]   464.5
C-H   O=C(O)C1CC(c2[c]cccc2)C(=O)O1 + hydrogen atom, [H]   469.5
C-H   O=C(O)C1CC(c2c[c]ccc2)C(=O)O1 + hydrogen atom, [H]   472.2
C-H   O=C(O)C1CC(c2cc[c]cc2)C(=O)O1 + hydrogen atom, [H]   473.1

CC(=O)CC=CC(F)(F)F

bond  radicals formed                              bond dissociation enthalpy (kJ/mol)
C-C   acetyl radical, C[C]=O + [CH2]C=CC(F)(F)F    287.4
C-H   CC(=O)[CH]C=CC(F)(F)F + hydrogen atom, [H]   343.4
C-C   methyl radical, [CH3] + O=[C]CC=CC(F)(F)F    356.4
C-H   [CH2]C(=O)CC=CC(F)(F)F + hydrogen atom, [H]  403.6
C-C   [CH2]C(C)=O + [CH]=CC(F)(F)F                 404.8
C-C   [CH]=CCC(C)=O + F[C](F)F                     458.2
C-H   CC(=O)C[C]=CC(F)(F)F + hydrogen atom, [H]    460.7
C-H   CC(=O)CC=[C]C(F)(F)F + hydrogen atom, [H]    474.8
C-F   CC(=O)CC=C[C](F)F + fluorine atom, [F]       486.8

CN(C)c1ccc(C(C)(C)C)s1

bond  radicals formed                                  bond dissociation enthalpy (kJ/mol)
C-N   methyl radical, [CH3] + C[N]c1ccc(C(C)(C)C)s1    253.7
C-C   C[C](C)c1ccc(N(C)C)s1 + methyl radical, [CH3]    300.8
C-H   [CH2]N(C)c1ccc(C(C)(C)C)s1 + hydrogen atom, [H]  378.7
C-N   C[N]C + CC(C)(C)c1cc[c]s1                        409.9
C-H   [CH2]C(C)(C)c1ccc(N(C)C)s1 + hydrogen atom, [H]  428.5
C-C   CN(C)c1cc[c]s1 + tert-butyl radical, C[C](C)C    438.2
C-H   CN(C)c1c[c]c(C(C)(C)C)s1 + hydrogen atom, [H]    477.3
C-H   CN(C)c1[c]cc(C(C)(C)C)s1 + hydrogen atom, [H]    482.5

C=C(C)c1ccc(C(F)(F)F)cc1

bond  radicals formed                                    bond dissociation enthalpy (kJ/mol)
C-H   [CH2]C(=C)c1ccc(C(F)(F)F)cc1 + hydrogen atom, [H]  369.3
C-C   C=[C]c1ccc(C(F)(F)F)cc1 + methyl radical, [CH3]    390.5
C-C   C=C(C)c1cc[c]cc1 + F[C](F)F                        464.5
C-H   [CH]=C(C)c1ccc(C(F)(F)F)cc1 + hydrogen atom, [H]   467.0
C-H   C=C(C)c1[c]cc(C(F)(F)F)cc1 + hydrogen atom, [H]    469.7
C-C   C=[C]C + FC(F)(F)c1cc[c]cc1                        473.3
C-H   C=C(C)c1c[c]c(C(F)(F)F)cc1 + hydrogen atom, [H]    476.8
C-F   C=C(C)c1ccc([C](F)F)cc1 + fluorine atom, [F]       494.4

CCC1=CCCS1(=O)=O

bond  radicals formed                              bond dissociation enthalpy (kJ/mol)
C-C   methyl radical, [CH3] + [CH2]C1=CCCS1(=O)=O  327.3
C-H   CCC1=C[CH]CS1(=O)=O + hydrogen atom, [H]     358.3
C-H   C[CH]C1=CCCS1(=O)=O + hydrogen atom, [H]     364.4
C-H   CCC1=CC[CH]S1(=O)=O + hydrogen atom, [H]     415.0
C-H   [CH2]CC1=CCCS1(=O)=O + hydrogen atom, [H]    427.7
C-C   ethyl radical, [CH2]C + O=S1(=O)[C]=CCC1     457.9
C-H   CCC1=[C]CCS1(=O)=O + hydrogen atom, [H]      467.2

CC(=O)OCNCN(C)C

bond  radicals formed                           bond dissociation enthalpy (kJ/mol)
C-N   [CH2]NCOC(C)=O + C[N]C                    316.4
C-N   CC(=O)OC[NH] + [CH2]N(C)C                 341.5
C-N   C[N]CNCOC(C)=O + methyl radical, [CH3]    342.4
C-O   CC([O])=O + [CH2]NCN(C)C                  366.3
C-N   [CH2]OC(C)=O + CN(C)C[NH]                 371.8
C-H   CC(=O)OCN[CH]N(C)C + hydrogen atom, [H]   385.4
C-C   methyl radical, [CH3] + CN(C)CNCO[C]=O    388.4
C-H   [CH2]N(C)CNCOC(C)=O + hydrogen atom, [H]  395.1
C-H   [CH2]C(=O)OCNCN(C)C + hydrogen atom, [H]  411.6
C-H   CC(=O)O[CH]NCN(C)C + hydrogen atom, [H]   412.0
N-H   CC(=O)OC[N]CN(C)C + hydrogen atom, [H]    417.0
C-O   acetyl radical, C[C]=O + CN(C)CNC[O]      419.6

Sc1cocc1Cc1ccccc1

bond  radicals formed                              bond dissociation enthalpy (kJ/mol)
S-H   [S]c1cocc1Cc1ccccc1 + hydrogen atom, [H]     322.2
C-H   Sc1cocc1[CH]c1ccccc1 + hydrogen atom, [H]    345.0
C-C   [CH2]c1cocc1S + phenyl radical, [c]1ccccc1   383.6
C-S   sulfanyl radical, [SH] + [c]1cocc1Cc1ccccc1  396.5
C-C   Sc1[c]coc1 + benzyl radical, [CH2]c1ccccc1   417.3
C-H   Sc1cocc1Cc1[c]cccc1 + hydrogen atom, [H]     468.0
C-H   Sc1cocc1Cc1cc[c]cc1 + hydrogen atom, [H]     469.0
C-H   Sc1cocc1Cc1c[c]ccc1 + hydrogen atom, [H]     471.2
C-H   Sc1co[c]c1Cc1ccccc1 + hydrogen atom, [H]     496.6
C-H   Sc1[c]occ1Cc1ccccc1 + hydrogen atom, [H]     503.0

C#CC1C(=O)NC1c1ccc(C(F)(F)F)cc1

bond  radicals formed                                         bond dissociation enthalpy (kJ/mol)
C-H   C#CC1[C](c2ccc(C(F)(F)F)cc2)NC1=O + hydrogen atom, [H]  361.3
C-H   C#C[C]1C(=O)NC1c1ccc(C(F)(F)F)cc1 + hydrogen atom, [H]  372.2
C-C   C#CC1[CH]NC1=O + FC(F)(F)c1cc[c]cc1                     433.0
N-H   C#CC1C(=O)[N]C1c1ccc(C(F)(F)F)cc1 + hydrogen atom, [H]  458.6
C-C   C#CC1C(=O)NC1c1cc[c]cc1 + F[C](F)F                      461.9
C-H   C#CC1C(=O)NC1c1[c]cc(C(F)(F)F)cc1 + hydrogen atom, [H]  475.6
C-H   C#CC1C(=O)NC1c1c[c]c(C(F)(F)F)cc1 + hydrogen atom, [H]  477.7
C-F   C#CC1C(=O)NC1c1ccc([C](F)F)cc1 + fluorine atom, [F]     496.9
C-C   [C]#C + O=C1[CH]C(c2ccc(C(F)(F)F)cc2)N1                 521.0
C-H   [C]#CC1C(=O)NC1c1ccc(C(F)(F)F)cc1 + hydrogen atom, [H]  559.6